Electron affinities of radicals (calculated, gas phase, 298.15 K, from a machine-learned potential, ±0.03 eV):

{"radical": "[CH2]C(=O)c1ccc2ccc(CC)cc2n1", "anion": "[CH2-]C(=O)c1ccc2ccc(CC)cc2n1", "electron_affinity_ev": 2.086}
{"radical": "CC(C)c1ccc2ccc([S])cc2n1", "anion": "CC(C)c1ccc2ccc([S-])cc2n1", "electron_affinity_ev": 2.620}
{"radical": "CCc1ccc2ccc(C([NH])=O)nc2c1", "anion": "CCc1ccc2ccc(C([NH-])=O)nc2c1", "electron_affinity_ev": 2.991}
{"radical": "CCc1ccc2ccc(C([NH])=O)cc2n1", "anion": "CCc1ccc2ccc(C([NH-])=O)cc2n1", "electron_affinity_ev": 3.149}
{"radical": "CCc1ccc2ccc(C([O])=O)nc2c1", "anion": "CCc1ccc2ccc(C(=O)[O-])nc2c1", "electron_affinity_ev": 3.599}
{"radical": "CCc1ccc2ccc(C([O])=O)cc2n1", "anion": "CCc1ccc2ccc(C(=O)[O-])cc2n1", "electron_affinity_ev": 3.699}